Computed electron affinities of radicals (gas phase, 298.15 K, machine-learned potential, ±0.02 eV):

| radical | anion | electron affinity (eV) |
| --- | --- | --- |
| CC#CC(=O)CC(=O)[CH]F | CC#CC(=O)CC(=O)[CH-]F | 2.043 |
| NC([CH]C(=O)O)CC(F)F | NC([CH-]C(=O)O)CC(F)F | 2.315 |
| [S]c1cccc(CCCl)c1 | [S-]c1cccc(CCCl)c1 | 2.566 |
| [O]C(O)Cc1ccc(Cl)cc1 | [O-]C(O)Cc1ccc(Cl)cc1 | 2.817 |
| CC#CC(=O)[CH]C(=O)CF | CC#CC(=O)[CH-]C(=O)CF | 3.236 |
| O=C(C=Cc1cc(C(F)F)nnn1)[N]C1CCCCC1 | O=C(C=Cc1cc(C(F)F)nnn1)[N-]C1CCCCC1 | 3.467 |
| NC(CC([O])=O)CC(F)F | NC(CC(=O)[O-])CC(F)F | 3.924 |